Conformers, calculated (gas phase, atoms numbered as in the SMILES, hydrogens last, machine-learned potential, ±0.1 kcal/mol):

**C#CC[C@H](C=C)OC/C=C/C(=O)OC**

conformer: shape, relative energy (kcal/mol)
- 1: C2-C3-C4-C5 -173°; C3-C4-C5-C6 120°; C3-C4-O7-C8 -166°; C4-O7-C8-C9 84°; O7-C8-C9-C10 7°, 0.00
- 2: C2-C3-C4-C5 -60°; C3-C4-C5-C6 -109°; C3-C4-O7-C8 -157°; C4-O7-C8-C9 75°; O7-C8-C9-C10 -125°, 0.57
- 3: C2-C3-C4-C5 -168°; C3-C4-C5-C6 -117°; C3-C4-O7-C8 -138°; C4-O7-C8-C9 75°; O7-C8-C9-C10 -124°, 0.70
- 4: C2-C3-C4-C5 -64°; C3-C4-C5-C6 120°; C3-C4-O7-C8 -168°; C4-O7-C8-C9 -176°; O7-C8-C9-C10 -129°, 1.05
- 5: C2-C3-C4-C5 57°; C3-C4-C5-C6 119°; C3-C4-O7-C8 -169°; C4-O7-C8-C9 -179°; O7-C8-C9-C10 -129°, 1.34

**C#CC[C@H](C=C)OC/C=C/C1CC1**

- 1: C2-C3-C4-C5 -66°; C3-C4-C5-C6 118°; C3-C4-O7-C8 -173°; C4-O7-C8-C9 65°; O7-C8-C9-C10 -122°, 0.00
- 2: C2-C3-C4-C5 -167°; C3-C4-C5-C6 -115°; C3-C4-O7-C8 -146°; C4-O7-C8-C9 76°; O7-C8-C9-C10 -116°, 0.24
- 3: C2-C3-C4-C5 -172°; C3-C4-C5-C6 123°; C3-C4-O7-C8 -158°; C4-O7-C8-C9 72°; O7-C8-C9-C10 -122°, 0.27
- 4: C2-C3-C4-C5 -64°; C3-C4-C5-C6 118°; C3-C4-O7-C8 -169°; C4-O7-C8-C9 176°; O7-C8-C9-C10 122°, 0.79
- 5: C2-C3-C4-C5 -64°; C3-C4-C5-C6 116°; C3-C4-O7-C8 -136°; C4-O7-C8-C9 -64°; O7-C8-C9-C10 122°, 2.20

**C#CC[C@H](C=C)OC/C=C\C1CC1**

- 1: C2-C3-C4-C5 58°; C3-C4-C5-C6 120°; C3-C4-O7-C8 -169°; C4-O7-C8-C9 64°; O7-C8-C9-C10 50°, 0.00
- 2: C2-C3-C4-C5 -172°; C3-C4-C5-C6 123°; C3-C4-O7-C8 -164°; C4-O7-C8-C9 73°; O7-C8-C9-C10 -128°, 1.07
- 3: C2-C3-C4-C5 -60°; C3-C4-C5-C6 -109°; C3-C4-O7-C8 -158°; C4-O7-C8-C9 73°; O7-C8-C9-C10 -117°, 1.15
- 4: C2-C3-C4-C5 -173°; C3-C4-C5-C6 123°; C3-C4-O7-C8 -163°; C4-O7-C8-C9 178°; O7-C8-C9-C10 112°, 1.19
- 5: C2-C3-C4-C5 -66°; C3-C4-C5-C6 -125°; C3-C4-O7-C8 -83°; C4-O7-C8-C9 -177°; O7-C8-C9-C10 -110°, 1.55

**C#CC[C@H](C=C)OC/C=C\CN**

- 1: C2-C3-C4-C5 -66°; C3-C4-C5-C6 115°; C3-C4-O7-C8 -167°; C4-O7-C8-C9 73°; O7-C8-C9-C10 -117°, 0.00
- 2: C2-C3-C4-C5 -175°; C3-C4-C5-C6 120°; C3-C4-O7-C8 -162°; C4-O7-C8-C9 -170°; O7-C8-C9-C10 65°, 0.30
- 3: C2-C3-C4-C5 -174°; C3-C4-C5-C6 118°; C3-C4-O7-C8 -164°; C4-O7-C8-C9 72°; O7-C8-C9-C10 -119°, 0.51
- 4: C2-C3-C4-C5 56°; C3-C4-C5-C6 117°; C3-C4-O7-C8 -170°; C4-O7-C8-C9 70°; O7-C8-C9-C10 -124°, 0.69
- 5: C2-C3-C4-C5 -60°; C3-C4-C5-C6 -109°; C3-C4-O7-C8 -157°; C4-O7-C8-C9 -176°; O7-C8-C9-C10 121°, 1.04

**C#CC[C@H](C=C)OC/C=C/Cl**

- 1: C2-C3-C4-C5 -65°; C3-C4-C5-C6 118°; C3-C4-O7-C8 -173°; C4-O7-C8-C9 67°; O7-C8-C9-C10 -122°, 0.00
- 2: C2-C3-C4-C5 -64°; C3-C4-C5-C6 118°; C3-C4-O7-C8 -168°; C4-O7-C8-C9 -178°; O7-C8-C9-C10 1°, 0.46
- 3: C2-C3-C4-C5 -61°; C3-C4-C5-C6 -110°; C3-C4-O7-C8 -157°; C4-O7-C8-C9 -173°; O7-C8-C9-C10 2°, 0.62
- 4: C2-C3-C4-C5 59°; C3-C4-C5-C6 119°; C3-C4-O7-C8 -168°; C4-O7-C8-C9 -177°; O7-C8-C9-C10 3°, 0.86
- 5: C2-C3-C4-C5 -64°; C3-C4-C5-C6 119°; C3-C4-O7-C8 -168°; C4-O7-C8-C9 -177°; O7-C8-C9-C10 -119°, 0.89

**C#CC[C@H](C=C)OC/C=C/F**

- 1: C2-C3-C4-C5 -174°; C3-C4-C5-C6 120°; C3-C4-O7-C8 -165°; C4-O7-C8-C9 70°; O7-C8-C9-C10 -122°, 0.00
- 2: C2-C3-C4-C5 -65°; C3-C4-C5-C6 118°; C3-C4-O7-C8 -168°; C4-O7-C8-C9 -177°; O7-C8-C9-C10 -116°, 0.29
- 3: C2-C3-C4-C5 -61°; C3-C4-C5-C6 -109°; C3-C4-O7-C8 -157°; C4-O7-C8-C9 -173°; O7-C8-C9-C10 2°, 0.46
- 4: C2-C3-C4-C5 -175°; C3-C4-C5-C6 119°; C3-C4-O7-C8 -169°; C4-O7-C8-C9 173°; O7-C8-C9-C10 -5°, 0.60
- 5: C2-C3-C4-C5 -66°; C3-C4-C5-C6 -127°; C3-C4-O7-C8 -88°; C4-O7-C8-C9 174°; O7-C8-C9-C10 -3°, 1.41